Conformers of O=C(/C=C(/O)C1CC1)CF, computed (gas phase, atoms numbered as in the SMILES, hydrogens last, machine-learned potential, ±0.1 kcal/mol):

conformer,shape,energy above the lowest (kcal/mol)
1,O1-C2-C3-C4 0°; C3-C4-O5-H12 0°; C3-C4-C6-C7 -145°; O1-C2-C9-F10 -179°,0.00
2,O1-C2-C3-C4 1°; C3-C4-O5-H12 0°; C3-C4-C6-C7 -145°; O1-C2-C9-F10 0°,2.54
3,O1-C2-C3-C4 152°; C3-C4-O5-H12 171°; C3-C4-C6-C7 -120°; O1-C2-C9-F10 153°,6.89